**Reaction energies, computed (gas phase, 298.15 K, ±0.6 kcal/mol)**

reaction: ΔH (kcal/mol)
COc1nc(C)c[nH]1 + O[N+](=O)[O-] = COc1nc(C)c([N+](=O)[O-])[nH]1 + O: -30.9
COc1nc(C)c[nH]1 + ClCl = Cc1c[nH]c(OCCl)n1 + Cl: -29.1
COc1nc(C)c[nH]1 + ClCl = COc1nc(C)c(Cl)[nH]1 + Cl: -26.7
COc1nc(C)c[nH]1 + ClCl = COc1nc(CCl)c[nH]1 + Cl: -27.1